Conformers of COC(=O)[C@@H](O)Cc1ccccc1, computed (isolated molecules, atoms numbered as in the SMILES, hydrogens last, ±0.4 kJ/mol)

conformer,shape,relative energy (kJ/mol)
1,C1-O2-C3-O4 -2°; O2-C3-C5-O6 177°; C3-C5-O6-H18 6°; C3-C5-C7-C8 -52°; C5-C7-C8-C9 99°; hydrogen bond O6-H···O4 2.04 Å,0.00
2,C1-O2-C3-O4 -4°; O2-C3-C5-O6 146°; C3-C5-O6-H18 33°; C3-C5-C7-C8 58°; C5-C7-C8-C9 78°; hydrogen bond O6-H···O4 2.23 Å,6.08
3,C1-O2-C3-O4 0°; O2-C3-C5-O6 172°; C3-C5-O6-H18 6°; C3-C5-C7-C8 174°; C5-C7-C8-C9 82°; hydrogen bond O6-H···O4 2.05 Å,6.10
4,C1-O2-C3-O4 2°; O2-C3-C5-O6 -17°; C3-C5-O6-H18 42°; C3-C5-C7-C8 -60°; C5-C7-C8-C9 -84°,6.54